Bond dissociation enthalpies, calculated (isolated molecules, 298.15 K, some bonds left out, ±0.5 kcal/mol)

O=CC1CCN(O)C(=O)C1

bond: radicals formed, bond dissociation enthalpy (kcal/mol)
- C-C: [CH]=O + O=C1C[CH]CCN1O, 81.5
- N-O: O=CC1CC[N]C(=O)C1 + [OH], 71.9
- C-H: O=[C]C1CCN(O)C(=O)C1 + [H], 89.7
- C-H: O=C[C]1CCN(O)C(=O)C1 + [H], 87.5
- C-H: O=CC1[CH]CN(O)C(=O)C1 + [H], 100.2
- C-H: O=CC1C[CH]N(O)C(=O)C1 + [H], 91.6
- O-H: [O]N1CCC(C=O)CC1=O + [H], 84.1
- C-H: O=CC1[CH]C(=O)N(O)CC1 + [H], 94.4

COCC(=O)C=CCC(C)C

- C-O: [CH3] + CC(C)CC=CC(=O)C[O], 82.8
- C-O: C[O] + [CH2]C(=O)C=CCC(C)C, 78.2
- C-C: [CH2]OC + CC(C)CC=C[C]=O, 77.9
- C-C: COC[C]=O + [CH]=CCC(C)C, 96.6
- C-C: [CH]=CC(=O)COC + [CH2]C(C)C, 102.3
- C-C: [CH2]C=CC(=O)COC + C[CH]C, 70.2
- C-C: C[CH]CC=CC(=O)COC + [CH3], 89.0
- C-H: [CH2]OCC(=O)C=CCC(C)C + [H], 96.4
- C-H: CO[CH]C(=O)C=CCC(C)C + [H], 83.7
- C-H: COCC(=O)[C]=CCC(C)C + [H], 108.5
- C-H: COCC(=O)C=[C]CC(C)C + [H], 107.5
- C-H: COCC(=O)C=C[CH]C(C)C + [H], 82.3
- C-H: COCC(=O)C=CC[C](C)C + [H], 97.6
- C-H: [CH2]C(C)CC=CC(=O)COC + [H], 101.9

C(#Cc1cccc2cccnc12)c1ccccn1

- C-C: [C]#Cc1cccc2cccnc12 + [c]1ccccn1, 132.5
- C-H: C(#Cc1[c]ccc2cccnc12)c1ccccn1 + [H], 114.2
- C-H: C(#Cc1c[c]cc2cccnc12)c1ccccn1 + [H], 113.1
- C-H: C(#Cc1cc[c]c2cccnc12)c1ccccn1 + [H], 113.0
- C-H: C(#Cc1cccc2[c]ccnc12)c1ccccn1 + [H], 112.5
- C-H: C(#Cc1cccc2c[c]cnc12)c1ccccn1 + [H], 113.4
- C-H: C(#Cc1cccc2cc[c]nc12)c1ccccn1 + [H], 106.0
- C-H: C(#Cc1cccc2cccnc12)c1[c]cccn1 + [H], 114.2
- C-H: C(#Cc1cccc2cccnc12)c1c[c]ccn1 + [H], 112.0
- C-H: C(#Cc1cccc2cccnc12)c1cc[c]cn1 + [H], 113.4
- C-H: C(#Cc1cccc2cccnc12)c1ccc[c]n1 + [H], 107.0

CS(=O)(=O)c1ccc(-c2ccccc2)nn1

- C-S: [CH3] + O=[S](=O)c1ccc(-c2ccccc2)nn1, 74.1
- C-S: C[S](=O)=O + [c]1ccc(-c2ccccc2)nn1, 77.3
- C-C: CS(=O)(=O)c1cc[c]nn1 + [c]1ccccc1, 116.8
- C-H: [CH2]S(=O)(=O)c1ccc(-c2ccccc2)nn1 + [H], 104.8
- C-H: CS(=O)(=O)c1[c]cc(-c2ccccc2)nn1 + [H], 114.1
- C-H: CS(=O)(=O)c1c[c]c(-c2ccccc2)nn1 + [H], 110.7
- C-H: CS(=O)(=O)c1ccc(-c2[c]cccc2)nn1 + [H], 111.6
- C-H: CS(=O)(=O)c1ccc(-c2c[c]ccc2)nn1 + [H], 113.0
- C-H: CS(=O)(=O)c1ccc(-c2cc[c]cc2)nn1 + [H], 113.1

CN(C)c1cnccc1C#N

- C-N: [CH3] + C[N]c1cnccc1C#N, 71.4
- C-N: C[N]C + N#Cc1[c]cncc1, 96.8
- C-C: CN(C)c1[c]ccnc1 + [C]#N, 129.9
- C-H: [CH2]N(C)c1cnccc1C#N + [H], 91.3
- C-H: CN(C)c1[c]nccc1C#N + [H], 105.6
- C-H: CN(C)c1cn[c]cc1C#N + [H], 108.7
- C-H: CN(C)c1cnc[c]c1C#N + [H], 114.1

COC(O)(Cl)C[Si](C)(C)C

- C-O: C[O] + C[Si](C)(C)C[C](O)Cl, 89.0
- C-O: CO[C](Cl)C[Si](C)(C)C + [OH], 97.9
- C-Cl: CO[C](O)C[Si](C)(C)C + [Cl], 84.4
- C-C: CO[C](O)Cl + [CH2][Si](C)(C)C, 87.8
- C-Si: [CH2]C(O)(Cl)OC + C[Si](C)C, 92.8
- C-Si: COC(O)(Cl)C[Si](C)C + [CH3], 92.8
- C-H: [CH2]OC(O)(Cl)C[Si](C)(C)C + [H], 98.5
- C-H: COC(O)(Cl)[CH][Si](C)(C)C + [H], 98.5
- C-H: [CH2][Si](C)(C)CC(O)(Cl)OC + [H], 101.4

N#CC1CCCC(CN)O1

- C-C: [C]#N + NCC1CCC[CH]O1, 115.3
- C-C: N#CC1CCC[CH]O1 + [CH2]N, 83.6
- C-N: [CH2]C1CCCC(C#N)O1 + [NH2], 87.6
- C-H: N#C[C]1CCCC(CN)O1 + [H], 88.4
- C-H: N#CC1[CH]CCC(CN)O1 + [H], 101.2
- C-H: N#CC1C[CH]CC(CN)O1 + [H], 99.6
- C-H: N#CC1CC[CH]C(CN)O1 + [H], 100.7
- C-H: N#CC1CCC[C](CN)O1 + [H], 96.8
- C-H: N#CC1CCCC([CH]N)O1 + [H], 92.6
- N-H: N#CC1CCCC(C[NH])O1 + [H], 101.1